Electron affinities of radicals, computed (gas phase, 298.15 K, ±1.9 kJ/mol):

radical,anion,electron affinity (kJ/mol)
C=CCC(C)[S],C=CCC(C)[S-],214
[CH2]C(=O)C(C)CBr,[CH2-]C(=O)C(C)CBr,216
[CH2]C(=O)C(C)CC(C)C,[CH2-]C(=O)C(C)CC(C)C,191
C[C](CC(C)C)C(C)=O,CC(=O)[C-](C)CC(C)C,143